## Calculated proton affinity by substituent (isolated molecules, 298.15 K, ±2 kJ/mol)

| substituent | molecule | product | proton affinity (kJ/mol) |
| --- | --- | --- | --- |
| nitro | O=C1CC([N+](=O)[O-])CCN1[N+](=O)[O-] | O=[N+]([O-])C1CCN([N+](=O)[O-])C(=[OH+])C1 | 842 |
| chloro | O=C1CC(Cl)CCN1[N+](=O)[O-] | O=[N+]([O-])N1CCC(Cl)CC1=[OH+] | 852 |
| bromo | O=C1CC(Br)CCN1[N+](=O)[O-] | O=[N+]([O-])N1CCC(Br)CC1=[OH+] | 853 |
| carboxy | O=C(O)C1CCN([N+](=O)[O-])C(=O)C1 | O=C(O)C1CCN([N+](=O)[O-])C(=[OH+])C1 | 855 |
| formyl | O=CC1CCN([N+](=O)[O-])C(=O)C1 | O=CC1CCN([N+](=O)[O-])C(=[OH+])C1 | 855 |
| dimethylamino | CN(C)C1CCN([N+](=O)[O-])C(=O)C1 | CN(C)C1CCN([N+](=O)[O-])C(=[OH+])C1 | 863 |
| H | O=C1CCCCN1[N+](=O)[O-] | O=[N+]([O-])N1CCCCC1=[OH+] | 864 |
| ethynyl | C#CC1CCN([N+](=O)[O-])C(=O)C1 | C#CC1CCN([N+](=O)[O-])C(=[OH+])C1 | 865 |
| hydroxy | O=C1CC(O)CCN1[N+](=O)[O-] | O=[N+]([O-])N1CCC(O)CC1=[OH+] | 866 |
| isopropyl | CC(C)C1CCN([N+](=O)[O-])C(=O)C1 | CC(C)C1CCN([N+](=O)[O-])C(=[OH+])C1 | 873 |
| amino | NC1CCN([N+](=O)[O-])C(=O)C1 | NC1CCN([N+](=O)[O-])C(=[OH+])C1 | 876 |
| carbamoyl | NC(=O)C1CCN([N+](=O)[O-])C(=O)C1 | NC(=O)C1CCN([N+](=O)[O-])C(=[OH+])C1 | 892 |